Bonds broken and formed (calculated, gas phase, 298.15 K, bond dissociation enthalpies in kJ/mol, ±2 kJ/mol)

O=C(O)c1ncc[nH]1 + methane, C → methanol, CO + O=Cc1ncc[nH]1
Broken: O-C in O=C(O)c1ncc[nH]1 470.4, C-H in methane, C 438.0
Formed: O-C in methanol, CO 384.1, C-H in O=Cc1ncc[nH]1 394.3
ΔH = 908.4 - 778.4 = 130.0 kJ/mol